# Calculated geometry (gas phase, Å, at the energy minimum)

## C=C[C@H](N/C=C\B(O)O)c1ccc([N+](=O)[O-])cc1, C11H13BN2O4

31
C=C[C@H](N/C=C\B(O)O)c1ccc([N+](=O)[O-])cc1
C -1.4229 2.0782 -2.4997
C -1.3146 2.0485 -1.1737
C -0.1227 1.5233 -0.4123
N 0.8076 0.8611 -1.2898
C 2.0814 0.6058 -0.8621
C 2.8982 -0.3742 -1.3165
B 2.4840 -1.4590 -2.3206
O 1.1868 -1.4966 -2.7854
O 3.3198 -2.4359 -2.7935
C -0.6037 0.6559 0.7454
C -1.1256 1.2668 1.8864
C -1.5993 0.5107 2.9477
C -1.5445 -0.8710 2.8446
N -2.0415 -1.6844 3.9603
O -2.4476 -1.0973 4.9527
O -2.0210 -2.8993 3.8295
C -1.0295 -1.5090 1.7285
C -0.5545 -0.7345 0.6776
H -2.3159 2.4652 -2.9675
H -0.6274 1.7314 -3.1436
H -2.1282 2.4112 -0.5570
H 0.3995 2.3799 0.0278
H 0.4194 0.1692 -1.9148
H 2.4293 1.3064 -0.1092
H 3.8997 -0.3651 -0.9048
H 1.0567 -2.2245 -3.3974
H 4.2080 -2.3698 -2.4448
H -1.1567 2.3472 1.9494
H -2.0001 0.9666 3.8388
H -1.0012 -2.5866 1.6961
H -0.1336 -1.2201 -0.1919

Rotational constants (GHz): 0.609, 0.215, 0.176

## C=C[C@H](N/C=C/Br)C(C)=O, C7H10BrNO

20
C=C[C@H](N/C=C/Br)C(C)=O
C 1.6055 0.0019 1.4636
C 1.0978 0.5458 0.3615
C -0.1251 0.0170 -0.3513
N -0.8254 -1.0019 0.3720
C -1.7407 -0.6655 1.3477
C -1.8396 0.5270 1.9460
Br -3.1118 0.8100 3.3077
C 0.2520 -0.5357 -1.7287
C 1.1058 0.3326 -2.6089
O -0.1301 -1.6295 -2.0761
H 2.4808 0.4233 1.9346
H 1.1452 -0.8651 1.9154
H 1.5549 1.4275 -0.0716
H -0.7893 0.8756 -0.5505
H -1.0656 -1.7899 -0.2106
H -2.3935 -1.4738 1.6479
H -1.2078 1.3766 1.7500
H 0.7997 1.3763 -2.5512
H 1.0483 -0.0245 -3.6319
H 2.1389 0.2723 -2.2659

Rotational constants (GHz): 2.206, 0.335, 0.314

## C=C[C@H](N/C=C\Br)C(C)=O, C7H10BrNO

20
C=C[C@H](N/C=C\Br)C(C)=O
C 1.6995 -1.4210 -0.9347
C 1.0932 -0.6961 0.0028
C -0.3263 -0.1975 -0.1090
N -0.4397 1.2339 0.0251
C 0.3225 2.0589 -0.7632
C 0.6388 3.3327 -0.5098
Br 0.1095 4.1692 1.0929
C -1.1551 -0.8474 0.9993
C -1.5472 -2.2814 0.7907
O -1.4515 -0.2211 1.9906
H 1.1848 -1.7019 -1.8448
H 2.7228 -1.7472 -0.8207
H 1.6195 -0.4028 0.9050
H -0.7326 -0.5228 -1.0723
H -0.6384 1.5454 0.9660
H 0.6626 1.6295 -1.6975
H 1.1867 3.9555 -1.1930
H -2.3025 -2.3292 0.0048
H -0.6917 -2.8671 0.4583
H -1.9549 -2.6894 1.7096

Rotational constants (GHz): 1.722, 0.410, 0.350

## C=C[C@H](N/C=C/Br)[C@@H]1CO1, C7H10BrNO

20
C=C[C@H](N/C=C/Br)[C@@H]1CO1
C 0.1202 1.5793 -2.0023
C -0.4782 1.1438 -0.8967
C 0.2074 0.3243 0.1651
N -0.4569 -0.9322 0.4309
C -0.4828 -1.9407 -0.5130
C 0.2501 -1.9971 -1.6297
Br 0.1913 -3.5242 -2.7337
C 0.2790 1.1149 1.4543
C 0.3877 0.4772 2.7614
O -0.8671 1.0099 2.3027
H 1.1586 1.3480 -2.2055
H -0.4057 2.1753 -2.7334
H -1.5206 1.3774 -0.7074
H 1.2322 0.1127 -0.1558
H -1.2980 -0.8282 0.9766
H -1.1362 -2.7651 -0.2611
H 0.9086 -1.2255 -1.9871
H 0.6514 2.1264 1.3389
H 0.4259 -0.6018 2.8154
H 0.8332 1.0255 3.5803

Rotational constants (GHz): 2.032, 0.351, 0.312

## C=C[C@H](N/C=C/Br)NC(C)=O, C7H11BrN2O

22
C=C[C@H](N/C=C/Br)NC(C)=O
C 2.0034 0.7267 -2.0110
C 1.9575 0.8132 -0.6835
C 0.7147 0.9370 0.1495
N 0.8660 0.2052 1.3998
C 1.0097 -1.1767 1.2888
C 0.3945 -2.0644 2.0713
Br 0.7876 -3.9027 1.9591
N -0.4669 0.5609 -0.6049
C -1.6963 0.7765 -0.0561
C -2.8708 0.2170 -0.8152
O -1.8302 1.4087 0.9789
H 2.9515 0.6683 -2.5242
H 1.1122 0.7358 -2.6229
H 2.8741 0.8290 -0.1077
H 0.5805 1.9785 0.4412
H 0.1306 0.4753 2.0400
H 1.7087 -1.5078 0.5308
H -0.3194 -1.8086 2.8387
H -0.3768 -0.1521 -1.3080
H -2.5765 -0.3914 -1.6672
H -3.4744 -0.3764 -0.1333
H -3.4800 1.0479 -1.1643

Rotational constants (GHz): 1.055, 0.353, 0.302